Computed reaction enthalpies from bond strengths (isolated molecules, 298.15 K, bond dissociation enthalpies in kcal/mol, ±0.5 kcal/mol):

CCc1ccnc(O)n1 + ClCl → Oc1nccc(Cl)n1 + CCCl; broken C-C in CCc1ccnc(O)n1 99.8, Cl-Cl in ClCl 57.8; formed C-Cl in Oc1nccc(Cl)n1 92.3, C-Cl in CCCl 84.7; ΔH 157.6 - 177.0 = -19.4 kcal/mol

CCc1ccnc(SC)n1 + [H][H] → CCc1ccnc(S)n1 + C; broken S-C in CCc1ccnc(SC)n1 77.1, H-H in [H][H] 104.1; formed S-H in CCc1ccnc(S)n1 89.5, C-H in C 104.7; ΔH 181.2 - 194.2 = -13.0 kcal/mol

CCc1nccc(C#N)n1 + CCl → CC(C)c1nccc(C#N)n1 + Cl; broken C-H in CCc1nccc(C#N)n1 88.1, C-Cl in CCl 83.6; formed C-C in CC(C)c1nccc(C#N)n1 77.7, H-Cl in Cl 103.0; ΔH 171.7 - 180.7 = -9.0 kcal/mol

CCc1nccc(C(C)(C)C)n1 + BrBr → CCc1nccc(Br)n1 + CC(C)(C)Br; broken C-C in CCc1nccc(C(C)(C)C)n1 96.0, Br-Br in BrBr 46.0; formed C-Br in CCc1nccc(Br)n1 76.6, C-Br in CC(C)(C)Br 71.1; ΔH 142.0 - 147.7 = -5.7 kcal/mol